Bond dissociation enthalpy by substituent, computed (gas phase, 298.15 K, ±0.5 kcal/mol):

{"substituent": "dimethylamino", "molecule": "CCc1ccc(N(C)C)s1", "product": "CCc1[c]cc(N(C)C)s1 + [H]", "bond_dissociation_enthalpy_kcal_per_mol": 114.6}
{"substituent": "amino", "molecule": "CCc1ccc(N)s1", "product": "CCc1[c]cc(N)s1 + [H]", "bond_dissociation_enthalpy_kcal_per_mol": 114.8}
{"substituent": "hydroxy", "molecule": "CCc1ccc(O)s1", "product": "CCc1[c]cc(O)s1 + [H]", "bond_dissociation_enthalpy_kcal_per_mol": 114.9}
{"substituent": "acetoxy", "molecule": "CCc1ccc(OC(C)=O)s1", "product": "CCc1[c]cc(OC(C)=O)s1 + [H]", "bond_dissociation_enthalpy_kcal_per_mol": 114.9}
{"substituent": "methylthio", "molecule": "CCc1ccc(SC)s1", "product": "CCc1[c]cc(SC)s1 + [H]", "bond_dissociation_enthalpy_kcal_per_mol": 115.0}
{"substituent": "cyclobutyl", "molecule": "CCc1ccc(C2CCC2)s1", "product": "CCc1[c]cc(C2CCC2)s1 + [H]", "bond_dissociation_enthalpy_kcal_per_mol": 115.0}
{"substituent": "aminomethyl", "molecule": "CCc1ccc(CN)s1", "product": "CCc1[c]cc(CN)s1 + [H]", "bond_dissociation_enthalpy_kcal_per_mol": 115.0}
{"substituent": "isopropyl", "molecule": "CCc1ccc(C(C)C)s1", "product": "CCc1[c]cc(C(C)C)s1 + [H]", "bond_dissociation_enthalpy_kcal_per_mol": 115.0}
{"substituent": "methyl", "molecule": "CCc1ccc(C)s1", "product": "CCc1[c]cc(C)s1 + [H]", "bond_dissociation_enthalpy_kcal_per_mol": 115.0}
{"substituent": "H", "molecule": "2-ethylthiophene, CCc1cccs1", "product": "CCc1[c]ccs1 + [H]", "bond_dissociation_enthalpy_kcal_per_mol": 115.3}
{"substituent": "ethynyl", "molecule": "C#Cc1ccc(CC)s1", "product": "C#Cc1c[c]c(CC)s1 + [H]", "bond_dissociation_enthalpy_kcal_per_mol": 115.5}
{"substituent": "methoxycarbonyl", "molecule": "CCc1ccc(C(=O)OC)s1", "product": "CCc1[c]cc(C(=O)OC)s1 + [H]", "bond_dissociation_enthalpy_kcal_per_mol": 115.7}